Geometry and vibrations of C1CCC[C@@H]2C[C@@H]3SCC[C@H]3C[C@H]2CC1, C14H24S (calculated, isolated molecules, Å, at the energy minimum)

39
C1CCC[C@@H]2C[C@@H]3SCC[C@H]3C[C@H]2CC1
C 1.61 -1.12 -3.16
C 1.75 -2.07 -1.98
C 0.48 -2.75 -1.50
C -0.63 -1.85 -0.96
C -0.19 -0.80 0.08
C -1.17 -0.85 1.26
C -0.78 0.17 2.31
S -1.87 0.24 3.77
C -1.69 2.06 3.94
C -0.65 2.50 2.92
C -0.81 1.57 1.73
C 0.20 1.66 0.61
C -0.08 0.63 -0.50
C 0.96 0.85 -1.61
C 0.74 0.13 -2.94
H 2.61 -0.79 -3.44
H 1.22 -1.68 -4.02
H 2.47 -2.84 -2.25
H 2.21 -1.53 -1.14
H 0.76 -3.46 -0.71
H 0.07 -3.36 -2.31
H -1.37 -2.50 -0.49
H -1.16 -1.36 -1.78
H 0.80 -1.08 0.46
H -2.18 -0.64 0.91
H -1.17 -1.86 1.68
H 0.23 -0.04 2.66
H -2.66 2.52 3.74
H -1.41 2.30 4.97
H 0.36 2.38 3.33
H -0.78 3.55 2.66
H -1.81 1.73 1.31
H 1.21 1.49 1.01
H 0.21 2.66 0.17
H -1.06 0.87 -0.92
H 0.98 1.92 -1.80
H 1.96 0.61 -1.21
H 0.97 0.82 -3.75
H -0.31 -0.11 -3.06

Frequencies (harmonic, cm-1): 62, 67, 115, 124, 152, 201, 215, 249, 282, 292, 317, 336, 347, 352, 386, 434, 482, 486, 518, 537, 571, 581, 697, 724, 774, 778, 813, 823, 840, 857, 880, 918, 946, 959, 970, 976, 991, 994, 1036, 1054, 1062, 1070, 1085, 1106, 1116, 1123, 1132, 1137, 1150, 1164, 1169, 1184, 1206, 1211, 1225, 1258, 1262, 1285, 1289, 1293, 1302, 1316, 1320, 1321, 1337, 1345, 1355, 1361, 1378, 1382, 1392, 1395, 1396, 1402, 1406, 1406, 1417, 1482, 1484, 1489, 1491, 1493, 1496, 1498, 1506, 1509, 1530, 2973, 2992, 2994, 3003, 3012, 3014, 3016, 3017, 3022, 3033, 3037, 3038, 3043, 3051, 3054, 3056, 3063, 3068, 3071, 3074, 3081, 3091, 3103, 3126
Zero-point energy: 944.5 kJ/mol
Entropy at 298.15 K (vibrations below 60 cm^-1 counted as 60): 483.9 J/(mol K)
Rotational constants (GHz): 1.255, 0.284, 0.245